Conformers of C[S@](=O)/N=C\C=C\[Si](C)(C)C (calculated, gas phase, atoms numbered as in the SMILES, hydrogens last, ±0.1 kcal/mol)

conformer: shape, ΔE (kcal/mol)
1: C1-S2-N4-C5 133°; N4-C5-C6-C7 179°; C6-C7-Si8-C9 0°, 0.00
2: C1-S2-N4-C5 130°; N4-C5-C6-C7 -179°; C6-C7-Si8-C9 173°, 0.94
3: C1-S2-N4-C5 -121°; N4-C5-C6-C7 178°; C6-C7-Si8-C9 -121°, 4.20